Conformers of C[C@H]([C@]1(F)SC[C@@H]2[C@@H](C(F)F)OCN[C@]21Cl)[Si](C)(C)C, calculated (isolated molecules, atoms numbered as in the SMILES, hydrogens last, machine-learned potential, ±0.4 kJ/mol)

{"conformer": "1", "shape": "C1-C2-C3-F4 -71°; C7-C8-C9-F10 45°; C1-C2-Si17-C18 168°; C6 on C7 equatorial; C9 on C8 equatorial; Cl16 on C15 axial; C3 on C15 equatorial", "delta_e_kj_per_mol": 0.00}
{"conformer": "2", "shape": "C1-C2-C3-F4 -74°; C7-C8-C9-F10 45°; C1-C2-Si17-C18 166°; C6 on C7 equatorial; C9 on C8 equatorial; Cl16 on C15 axial; C3 on C15 equatorial", "delta_e_kj_per_mol": 4.26}
{"conformer": "3", "shape": "C1-C2-C3-F4 -74°; C7-C8-C9-F10 177°; C1-C2-Si17-C18 44°; C6 on C7 equatorial; C9 on C8 equatorial; Cl16 on C15 axial; C3 on C15 equatorial", "delta_e_kj_per_mol": 12.72}
{"conformer": "4", "shape": "C1-C2-C3-F4 168°; C7-C8-C9-F10 -60°; C1-C2-Si17-C18 -179°; C6 on C7 equatorial; C9 on C8 equatorial; Cl16 on C15 axial; C3 on C15 equatorial", "delta_e_kj_per_mol": 13.94}
{"conformer": "5", "shape": "C1-C2-C3-F4 62°; C7-C8-C9-F10 46°; C1-C2-Si17-C18 -40°; C6 on C7 equatorial; C9 on C8 equatorial; Cl16 on C15 axial; C3 on C15 equatorial", "delta_e_kj_per_mol": 17.16}